Geometry, calculated (isolated molecules, Å, at the energy minimum):

Sc1ccc(Cl)cn1, C5H4ClNS:

Rotational constants (GHz): 5.769, 0.699, 0.623

12
Sc1ccc(Cl)cn1 C5H4ClNS
H -2.390 -0.061 -0.892
H 0.319 3.310 -0.203
H 2.180 -0.085 0.829
C -0.797 -1.307 -0.173
N -0.742 1.072 -0.382
Cl -1.686 -2.773 -0.368
C 1.168 -0.120 0.452
C 0.503 1.054 0.088
H 0.973 -2.259 0.586
C -1.379 -0.095 -0.508
C 0.502 -1.325 0.319
S 1.348 2.589 0.253

COCC(=O)NCc1ccc(C#N)cc1, C11H12N2O2:

Rotational constants (GHz): 1.252, 0.242, 0.236

27
COCC(=O)NCc1ccc(C#N)cc1 C11H12N2O2
H -0.564 3.334 4.062
H -1.554 -1.627 -3.968
C 0.896 -1.104 -4.868
H -1.717 -1.865 0.696
C 1.445 -1.052 -2.478
C 0.499 -1.219 -3.494
H -0.049 -2.237 1.146
H 1.361 2.024 2.226
C -1.206 -1.603 -1.844
O -0.701 2.090 2.412
H -1.708 3.802 2.784
H 1.782 -1.034 -0.359
N 1.215 -1.009 -5.977
H -1.286 0.437 1.250
H 0.713 1.308 3.709
C -0.727 3.382 2.983
C 0.529 1.446 2.640
H 0.039 4.021 2.536
H -2.237 -1.817 -1.597
C 1.058 -1.160 -1.153
H 2.473 -0.843 -2.736
C -0.829 -1.498 -3.177
N -0.567 -0.262 1.323
C 0.554 0.078 1.991
C -0.685 -1.525 0.623
O 1.539 -0.635 2.093
C -0.273 -1.433 -0.825

CP(C)[C@@H]1[C@@H]([N+](=O)[O-])[C@@H](O)[C@@H](C(=O)O)[C@]1(OCCl)C(=O)O, C10H15ClNO8P:

Rotational constants (GHz): 0.305, 0.259, 0.230

36
CP(C)[C@@H]1[C@@H]([N+](=O)[O-])[C@@H](O)[C@@H](C(=O)O)[C@]1(OCCl)C(=O)O C10H15ClNO8P
C 0.947 0.153 0.242
H 1.242 1.362 -1.485
H -0.427 3.024 -0.907
H 0.658 -3.198 -0.024
C 1.090 1.530 -0.415
Cl -0.794 -0.336 3.385
C -1.159 0.980 -0.697
O 1.030 0.388 1.644
H 0.606 -1.612 1.988
O -3.212 2.007 -0.859
C -0.287 2.171 -0.250
C -2.475 -1.737 -1.526
H -2.941 -1.782 -0.542
C 2.291 2.309 0.056
H -2.741 -2.631 -2.090
C -0.494 -0.302 -0.171
H -2.868 -0.880 -2.073
C -0.382 -3.124 -0.336
H 2.957 4.049 0.139
H 3.151 -1.279 -1.599
O -0.580 2.615 1.043
C 0.733 -0.669 2.504
H -1.237 0.986 -1.784
H -1.022 -0.614 0.730
O 3.290 1.811 0.500
H -1.025 -3.078 0.546
H -0.308 1.941 1.678
O 2.140 3.625 -0.154
H -0.626 -4.024 -0.899
N -2.565 1.191 -0.222
O 2.560 -1.619 0.582
O -2.959 0.581 0.755
P -0.641 -1.671 -1.433
C 2.079 -0.798 -0.151
O 2.456 -0.630 -1.425
H 1.514 -0.738 3.251

CP(C)[C@@H]1[C@@H]([N+](=O)[O-])[C@@H](O)[C@H](C(=O)O)[C@]1(OCCl)C(=O)O, C10H15ClNO8P:

Rotational constants (GHz): 0.353, 0.246, 0.195

36
CP(C)[C@@H]1[C@@H]([N+](=O)[O-])[C@@H](O)[C@H](C(=O)O)[C@]1(OCCl)C(=O)O C10H15ClNO8P
O -0.612 2.575 -1.783
H 0.447 2.155 0.277
H -1.435 -3.281 2.416
C -1.033 0.173 -1.276
O -3.044 1.055 -0.424
Cl 2.252 2.305 2.473
O 3.270 1.109 -0.550
C -0.016 1.317 -1.610
C 0.753 0.047 0.367
O 2.314 -1.809 0.480
H 2.133 -1.855 -1.806
C 1.670 -1.050 -0.185
O 0.900 0.131 1.768
O 1.584 -1.111 -1.527
P -1.116 -2.151 0.318
C 2.296 1.805 -0.695
H 0.033 -2.296 2.447
C -1.010 -2.316 2.139
H -0.983 -0.603 -2.034
C 0.884 1.392 -0.370
H -1.553 -1.524 2.654
N -2.417 0.736 -1.414
H -1.074 2.586 -2.626
H 2.967 0.217 1.659
O -2.801 0.878 -2.569
C 2.131 0.512 2.281
C -0.725 -0.338 0.123
O 2.347 3.045 -1.193
H -3.338 -3.056 0.387
C -2.942 -2.073 0.132
H -3.219 -1.870 -0.902
H 0.551 1.028 -2.494
H 2.201 0.106 3.282
H -3.397 -1.324 0.779
H 3.279 3.235 -1.366
H -1.300 0.252 0.841

CP(C)[C@@H]1[C@@H]([N+](=O)[O-])[C@H](O)[C@@H](C(=O)O)[C@]1(OCCl)C(=O)O, C10H15ClNO8P:

Rotational constants (GHz): 0.307, 0.252, 0.222

36
CP(C)[C@@H]1[C@@H]([N+](=O)[O-])[C@H](O)[C@@H](C(=O)O)[C@]1(OCCl)C(=O)O C10H15ClNO8P
C 1.710 -2.257 -1.591
C -1.443 2.847 1.110
H 2.286 1.610 0.862
C -0.504 -1.061 -1.683
H 0.947 -1.771 2.935
H -1.813 -0.637 2.540
O 2.613 -0.594 1.897
H -2.903 0.382 1.566
H 0.042 1.370 -0.557
H 0.182 -2.361 -0.140
H 3.350 -3.126 -1.373
H -2.453 0.863 3.209
C 1.539 -0.837 1.429
C -1.291 -0.260 -0.668
H -1.888 -0.916 -0.040
O 2.683 -2.727 -0.800
H -0.090 -0.383 -2.433
O 1.694 -2.389 -2.787
H -2.306 2.648 0.475
H -0.719 3.445 0.557
O 0.591 -1.555 2.064
O 2.131 0.199 -0.647
H -1.772 3.426 1.971
H 3.687 1.406 -0.234
Cl 2.043 2.798 -1.156
C -0.217 0.527 0.088
C 0.610 -1.604 -0.800
H -0.809 -2.416 -3.008
C -2.094 0.386 2.297
P -0.625 1.323 1.726
O -1.303 -2.054 -2.267
C 1.054 -0.396 0.048
O -1.838 1.426 -2.173
C 2.607 1.408 -0.155
N -2.269 0.666 -1.322
O -3.429 0.613 -0.942